# Conformers, calculated (isolated molecules, atoms numbered as in the SMILES, hydrogens last, ±0.4 kJ/mol)

## CC(=O)N[C@@]12CC[C@@H](S(C)(=O)=O)S[C@@]1(C(=O)O)[C@H](C(=O)O)CN2

| conformer | shape | energy above the lowest (kJ/mol) |
| --- | --- | --- |
| 1 | C1-C2-N4-C5 -174°; C2-N4-C5-C6 73°; C7-C8-S9-C10 -169°; S13-C14-C15-O16 19°; C14-C15-O17-H36 5°; N4 on C5 axial; N23 on C5 equatorial; S9 on C8 equatorial; C15 on C14 axial; C18 on C14 equatorial; hydrogen bond O17-H···N23 1.68 Å; hydrogen bond N23-H···O3 2.10 Å | 0.00 |
| 2 | C1-C2-N4-C5 -174°; C2-N4-C5-C6 72°; C7-C8-S9-C10 62°; S13-C14-C15-O16 17°; C14-C15-O17-H36 6°; N4 on C5 axial; N23 on C5 equatorial; S9 on C8 equatorial; C15 on C14 axial; C18 on C14 equatorial; hydrogen bond O17-H···N23 1.69 Å; hydrogen bond N23-H···O3 2.13 Å | 16.45 |
| 3 | C1-C2-N4-C5 -172°; C2-N4-C5-C6 71°; C7-C8-S9-C10 -69°; S13-C14-C15-O16 -48°; C14-C15-O17-H36 180°; N4 on C5 axial; N23 on C5 equatorial; S9 on C8 equatorial; C15 on C14 axial; C18 on C14 equatorial; hydrogen bond N23-H···O3 2.18 Å | 20.62 |
| 4 | C1-C2-N4-C5 -175°; C2-N4-C5-C6 74°; C7-C8-S9-C10 -171°; S13-C14-C15-O16 12°; C14-C15-O17-H36 18°; N4 on C5 axial; N23 on C5 equatorial; S9 on C8 equatorial; C15 on C14 axial; C18 on C14 equatorial; hydrogen bond O17-H···N23 1.64 Å; hydrogen bond N23-H···O3 2.08 Å | 22.93 |
| 5 | C1-C2-N4-C5 -174°; C2-N4-C5-C6 73°; C7-C8-S9-C10 62°; S13-C14-C15-O16 2°; C14-C15-O17-H36 19°; N4 on C5 axial; N23 on C5 equatorial; S9 on C8 equatorial; C15 on C14 axial; C18 on C14 equatorial; hydrogen bond O17-H···N23 1.72 Å; hydrogen bond N23-H···O3 2.12 Å | 24.17 |

## CC(=O)N[C@@]12CC[C@@H](S(C)(=O)=O)S[C@]1(C(=O)O)[C@@H](C(=O)O)CN2

| conformer | shape | energy above the lowest (kJ/mol) |
| --- | --- | --- |
| 1 | C1-C2-N4-C5 -173°; C2-N4-C5-C6 74°; C7-C8-S9-C10 68°; S13-C14-C15-O16 111°; C14-C15-O17-H36 178°; hydrogen bond N4-H···O16 2.08 Å; hydrogen bond N23-H···O3 2.07 Å | 0.00 |
| 2 | C1-C2-N4-C5 -171°; C2-N4-C5-C6 77°; C7-C8-S9-C10 173°; S13-C14-C15-O16 -155°; C14-C15-O17-H36 177°; hydrogen bond N4-H···O12 1.95 Å; hydrogen bond N23-H···O3 2.04 Å | 3.97 |
| 3 | C1-C2-N4-C5 -175°; C2-N4-C5-C6 74°; C7-C8-S9-C10 -61°; S13-C14-C15-O16 112°; C14-C15-O17-H36 178°; hydrogen bond N4-H···O16 2.02 Å; hydrogen bond N23-H···O3 2.04 Å | 4.70 |
| 4 | C1-C2-N4-C5 -174°; C2-N4-C5-C6 70°; C7-C8-S9-C10 -80°; S13-C14-C15-O16 113°; C14-C15-O17-H36 178°; hydrogen bond N4-H···O20 2.29 Å; hydrogen bond N23-H···O3 2.09 Å | 5.32 |
| 5 | C1-C2-N4-C5 -174°; C2-N4-C5-C6 59°; C7-C8-S9-C10 -171°; S13-C14-C15-O16 129°; C14-C15-O17-H36 -179°; N4 on C5 equatorial; N23 on C5 axial; S9 on C8 axial; C15 on C14 axial; C18 on C14 equatorial; hydrogen bond N4-H···O16 2.13 Å | 8.89 |

## CC(=O)CC/C(O)=C\C(C)(C)C

| conformer | shape | energy above the lowest (kJ/mol) |
| --- | --- | --- |
| 1 | C1-C2-C4-C5 -176°; C2-C4-C5-C6 -76°; C4-C5-C6-O7 78°; C5-C6-O7-H20 -13°; C6-C8-C9-C10 -69°; hydrogen bond O7-H···O3 1.87 Å | 0.00 |
| 2 | C1-C2-C4-C5 -179°; C2-C4-C5-C6 -74°; C4-C5-C6-O7 84°; C5-C6-O7-H20 -19°; C6-C8-C9-C10 -2°; hydrogen bond O7-H···O3 1.88 Å | 4.02 |
| 3 | C1-C2-C4-C5 -178°; C2-C4-C5-C6 72°; C4-C5-C6-O7 -85°; C5-C6-O7-H20 20°; C6-C8-C9-C10 4°; hydrogen bond O7-H···O3 1.90 Å | 4.08 |
| 4 | C1-C2-C4-C5 175°; C2-C4-C5-C6 -71°; C4-C5-C6-O7 88°; C5-C6-O7-H20 -22°; C6-C8-C9-C10 -10°; hydrogen bond O7-H···O3 1.91 Å | 4.27 |
| 5 | C1-C2-C4-C5 -113°; C2-C4-C5-C6 62°; C4-C5-C6-O7 67°; C5-C6-O7-H20 179°; C6-C8-C9-C10 -133° | 6.39 |